Calculated isomers (isolated molecules, 298.15 K)

**C9H10N2O2 (±0.6 kcal/mol)**

isomer	enthalpy above the lowest of these (kcal/mol)
CN(Cc1ccco1)C(=O)CC#N	19.0
CC(=O)O/N=C/c1ccc(N)cc1	23.7
O=CCNC(=O)Cc1ccncc1	0.0
COCC(=O)/N=C/c1ccncc1	26.9

**C8H15NO2 (±0.5 kcal/mol)**

isomer	enthalpy above the lowest of these (kcal/mol)
CC(C)(C)COC(=O)/C=C\N	5.3
C=CCCC(=O)N(C)CCO	28.6
C=C(C)CC(=O)N(C)CCO	24.8
CC(=O)NCC(=O)CC(C)C	0.0
CC(C)N1CC[C@H](C(=O)O)C1	5.4
CC[C@H]1CCCC[C@@H]1[N+](=O)[O-]	62.7
COC(=O)[C@H]1CC[C@@H](CN)C1	11.0
C=CCC/N=C(\CCO)OC	46.5
CC(C)CC(=O)N(C)CC=O	15.8
CN(CC1CC1)C(=O)CCO	32.7
CO/C(CC1CCC1)=N/CO	48.8
CC(C)(C)C(=N)CCC(=O)O	1.0

**C10H12N2O3S (±0.7 kcal/mol)**

isomer	enthalpy above the lowest of these (kcal/mol)
CO/C(Cc1ccc([N+](=O)[O-])cc1)=N/CS	91.3
O=CN(C(=O)c1ccon1)[C@H]1CCCCS1	46.8
O=C(NCc1ccccc1)[C@H](CS)[N+](=O)[O-]	68.5
CSCOC(=N)Cc1ccc([N+](=O)[O-])cc1	85.7
COC(=O)NC(=S)Nc1ccc(OC)cc1	10.3
C=C[C@H](S)c1nnc(C(=O)[C@H]2CCOC2)o1	65.7
NC(=O)[C@H]1CCc2ccc(S(N)(=O)=O)cc21	0.0
C[S@](=O)CC(=O)O/N=C/c1ccc(N)cc1	62.5

**C16H30N2 (±0.3 kcal/mol)**

isomer	enthalpy above the lowest of these (kcal/mol)
C1CC(NC[C@H]2CCNCC[C@H]3CCCC[C@H]32)C1	6.8
C1CC(NC[C@H]2CCNCC[C@H]3CCCC[C@@H]32)C1	2.8
C1CC(NC[C@H]2CCNCC[C@@H]3CCCC[C@@H]32)C1	0.5
C1CC(NC[C@H]2CCNCC[C@@H]3CCCC[C@H]32)C1	0.0

**C9H14O3 (±0.2 kcal/mol)**

isomer	enthalpy above the lowest of these (kcal/mol)
COC(=O)[C@H]1CCC[C@@H](C=O)C1	0.0
COC(=O)[C@H]1CCC[C@H](C=O)C1	0.3

**C11H17NOSi (±0.6 kcal/mol)**

isomer	enthalpy above the lowest of these (kcal/mol)
C[Si](C)(CCNC=O)c1ccccc1	0.0
CC(=O)C[Si](C)(C)[C@H]1Cc2c[nH]cc21	45.6
C=C(c1cccc(OC)n1)[Si](C)(C)C	18.5

**C12H14BrF6NO3S (±0.3 kcal/mol)**

isomer	enthalpy above the lowest of these (kcal/mol)
O=C(OC(F)(F)F)[C@]1(NO)CS[C@H]2CC[C@@H](C(F)(F)F)C[C@]2(Br)C1	6.8
O=C(OC(F)(F)F)[C@]1(NO)CS[C@H]2CC[C@@H](C(F)(F)F)C[C@@]2(Br)C1	1.1
O=C(OC(F)(F)F)[C@]1(NO)CS[C@H]2CC[C@H](C(F)(F)F)C[C@]2(Br)C1	0.0
O=C(OC(F)(F)F)[C@]1(NO)CS[C@@H]2CC[C@@H](C(F)(F)F)C[C@]2(Br)C1	2.3

**C5H8O (±0.3 kcal/mol)**

isomer	enthalpy above the lowest of these (kcal/mol)
C[C@H]1CCC1=O	17.6
CC[C@H]1CC1=O	39.0
C1C[C@H]2OC[C@@H]12	48.8
O=C1CCCC1	0.0
C1C[C@H]2C[C@H]2O1	33.4
CC1(C=O)CC1	22.1